Computed vibrations of CC(=O)Nc1ccc(OC(C)=O)s1, C8H9NO3S (isolated molecules, harmonic):

Harmonic vibrations (cm^-1): 12, 42, 53, 67, 80, 100, 103, 176, 221, 272, 302, 353, 366, 395, 459, 525, 529, 554, 593, 595, 624, 662, 717, 758, 786, 799, 870, 904, 982, 1016, 1030, 1058, 1064, 1070, 1197, 1240, 1252, 1259, 1306, 1360, 1409, 1410, 1478, 1481, 1487, 1493, 1513, 1568, 1618, 1743, 1817, 3058, 3068, 3143, 3143, 3150, 3184, 3208, 3287, 3648
Zero-point energy: 428.6 kJ/mol
Entropy at 298.15 K (vibrations below 60 cm^-1 counted as 60): 496.1 J/(mol K)
Rotational constants (GHz): 2.441, 0.319, 0.283